Computed geometry and vibrations of C#C[C@H]1O[C@@H]1[SiH3], C4H6OSi (isolated molecules, Å, at the energy minimum):

12
C#C[C@H]1O[C@@H]1[SiH3] C4H6OSi
C 1.3147 -0.5062 2.8561
C 1.0267 -0.4743 1.6866
C 0.7069 -0.4162 0.2809
O -0.1596 -1.4281 -0.2206
C -0.6603 -0.0701 -0.1620
Si -0.9403 0.7315 -1.8280
H 1.5643 -0.5476 3.8872
H 1.5376 -0.1780 -0.3732
H -1.3745 0.0775 0.6428
H 0.2645 0.4957 -2.6434
H -2.1204 0.1365 -2.4791
H -1.1596 2.1795 -1.6473

Frequencies (harmonic, cm-1): 109, 131, 155, 239, 260, 448, 544, 603, 641, 647, 678, 785, 841, 902, 939, 959, 966, 986, 1105, 1127, 1252, 1314, 1425, 2182, 2258, 2268, 2273, 3119, 3145, 3463
Zero-point energy: 213.9 kJ/mol
Entropy at 298.15 K (vibrations below 60 cm^-1 counted as 60): 348.6 J/(mol K)
Rotational constants (GHz): 9.856, 1.395, 1.312